## Conformers of O=C(CO)C[C@@H](O)C(F)(F)F, calculated (gas phase, atoms numbered as in the SMILES, hydrogens last, ±0.1 kcal/mol)

conformer: shape, relative energy (kcal/mol)
1: O1-C2-C3-O4 -2°; C2-C3-O4-H14 2°; O1-C2-C5-C6 -7°; C2-C5-C6-O7 64°; C5-C6-O7-H18 -67°; hydrogen bond O4-H···O1 2.05 Å; hydrogen bond O7-H···O1 2.13 Å, 0.00
2: O1-C2-C3-O4 4°; C2-C3-O4-H14 -6°; O1-C2-C5-C6 46°; C2-C5-C6-O7 -55°; C5-C6-O7-H18 39°; hydrogen bond O4-H···O1 2.06 Å; hydrogen bond O7-H···O1 1.95 Å, 0.14
3: O1-C2-C3-O4 -4°; C2-C3-O4-H14 5°; O1-C2-C5-C6 -41°; C2-C5-C6-O7 161°; C5-C6-O7-H18 -175°; hydrogen bond O4-H···O1 2.05 Å, 1.50
4: O1-C2-C3-O4 -171°; C2-C3-O4-H14 60°; O1-C2-C5-C6 83°; C2-C5-C6-O7 60°; C5-C6-O7-H18 -173°; hydrogen bond O4-H···O7 2.06 Å, 2.20

18
O=C(CO)C[C@@H](O)C(F)(F)F conformer 1, 0.00 kcal/mol
O -1.722 -0.847 0.147
C -1.182 0.242 0.126
C -2.016 1.491 0.260
O -3.377 1.200 0.351
C 0.305 0.406 -0.038
C 1.020 -0.936 0.003
O 0.653 -1.761 -1.070
C 2.522 -0.742 -0.095
F 3.170 -1.900 -0.051
F 2.952 0.006 0.932
F 2.873 -0.116 -1.220
H -1.672 2.033 1.148
H -1.813 2.132 -0.604
H -3.448 0.237 0.341
H 0.492 0.889 -1.000
H 0.677 1.079 0.737
H 0.840 -1.426 0.964
H -0.273 -1.985 -0.929

18
O=C(CO)C[C@@H](O)C(F)(F)F conformer 2, 0.14 kcal/mol
O -0.802 0.308 -1.646
C -0.447 0.790 -0.587
C 0.309 2.090 -0.570
O 0.443 2.638 -1.844
C -0.747 0.134 0.740
C -0.462 -1.369 0.756
O -1.130 -2.070 -0.250
C 1.038 -1.638 0.695
F 1.306 -2.936 0.726
F 1.593 -1.131 -0.415
F 1.656 -1.066 1.741
H -0.213 2.784 0.097
H 1.286 1.883 -0.116
H 0.088 1.983 -2.459
H -1.814 0.268 0.926
H -0.203 0.633 1.541
H -0.788 -1.778 1.713
H -1.114 -1.524 -1.048

18
O=C(CO)C[C@@H](O)C(F)(F)F conformer 3, 1.50 kcal/mol
O 1.952 0.473 0.111
C 1.010 0.333 -0.637
C 1.208 -0.277 -2.000
O 2.552 -0.546 -2.255
C -0.387 0.775 -0.266
C -0.735 0.466 1.178
O -1.822 1.280 1.544
C -1.112 -0.998 1.348
F -2.168 -1.340 0.611
F -0.099 -1.797 0.997
F -1.414 -1.257 2.626
H 0.799 0.409 -2.750
H 0.602 -1.190 -2.037
H 3.022 -0.340 -1.437
H -0.419 1.860 -0.376
H -1.129 0.356 -0.944
H 0.141 0.639 1.807
H -2.001 1.154 2.479

18
O=C(CO)C[C@@H](O)C(F)(F)F conformer 4, 2.20 kcal/mol
O -1.974 -0.522 -1.568
C -0.867 -0.074 -1.379
C 0.256 -0.361 -2.364
O 1.533 0.041 -1.940
C -0.560 0.749 -0.140
C -0.269 -0.205 1.004
O 0.848 -0.994 0.644
C 0.028 0.537 2.296
F -1.044 1.213 2.711
F 1.037 1.394 2.175
F 0.356 -0.337 3.260
H 0.206 -1.427 -2.599
H 0.031 0.186 -3.279
H 1.730 -0.433 -1.126
H 0.297 1.399 -0.301
H -1.444 1.335 0.100
H -1.146 -0.829 1.195
H 0.984 -1.673 1.310